## Calculated conformers (isolated molecules, atoms numbered as in the SMILES, hydrogens last, ±0.1 kcal/mol)

### CCc1cc(F)c(OC(C)=O)o1

{"conformer": "1", "shape": "C1-C2-C3-C4 -2°; C5-C7-O8-C9 95°; C7-O8-C9-C10 -180°", "delta_e_kcal_per_mol": 0.00}
{"conformer": "2", "shape": "C1-C2-C3-C4 116°; C5-C7-O8-C9 -100°; C7-O8-C9-C10 180°", "delta_e_kcal_per_mol": 0.02}
{"conformer": "3", "shape": "C1-C2-C3-C4 -116°; C5-C7-O8-C9 -97°; C7-O8-C9-C10 180°", "delta_e_kcal_per_mol": 0.09}
{"conformer": "4", "shape": "C1-C2-C3-C4 114°; C5-C7-O8-C9 98°; C7-O8-C9-C10 178°", "delta_e_kcal_per_mol": 0.16}

### N#CC(C#N)CCC(=O)O

{"conformer": "1", "shape": "C2-C3-C6-C7 179°; C3-C6-C7-C8 66°; C6-C7-C8-O9 -5°; C7-C8-O10-H16 179°", "delta_e_kcal_per_mol": 0.00}
{"conformer": "2", "shape": "C2-C3-C6-C7 62°; C3-C6-C7-C8 -179°; C6-C7-C8-O9 -1°; C7-C8-O10-H16 180°", "delta_e_kcal_per_mol": 1.23}
{"conformer": "3", "shape": "C2-C3-C6-C7 -60°; C3-C6-C7-C8 -179°; C6-C7-C8-O9 -3°; C7-C8-O10-H16 179°", "delta_e_kcal_per_mol": 2.00}
{"conformer": "4", "shape": "C2-C3-C6-C7 58°; C3-C6-C7-C8 77°; C6-C7-C8-O9 146°; C7-C8-O10-H16 -179°", "delta_e_kcal_per_mol": 2.73}

### COC([SiH3])(CCCl)OC

{"conformer": "1", "shape": "C1-O2-C3-Si4 175°; O2-C3-C5-C6 174°; C3-C5-C6-Cl7 179°; O2-C3-O8-C9 -62°", "delta_e_kcal_per_mol": 0.00}
{"conformer": "2", "shape": "C1-O2-C3-Si4 -53°; O2-C3-C5-C6 -171°; C3-C5-C6-Cl7 174°; O2-C3-O8-C9 58°", "delta_e_kcal_per_mol": 0.50}
{"conformer": "3", "shape": "C1-O2-C3-Si4 179°; O2-C3-C5-C6 -180°; C3-C5-C6-Cl7 -77°; O2-C3-O8-C9 -63°", "delta_e_kcal_per_mol": 0.65}
{"conformer": "4", "shape": "C1-O2-C3-Si4 -54°; O2-C3-C5-C6 -29°; C3-C5-C6-Cl7 -177°; O2-C3-O8-C9 63°", "delta_e_kcal_per_mol": 1.63}